Proton affinities, calculated (isolated molecules, 298.15 K, ±1.9 kJ/mol):

COC(=N)CC1CCC1:

ion formed: atom; proton affinity (kJ/mol)
COC(=[NH2+])CC1CCC1: N; 956
C[OH+]C(=N)CC1CCC1: O; 779

COC(=N)CC1CO1:

COC(=[NH2+])CC1CO1: N; 952
C[OH+]C(=N)CC1CO1: O; 828

COC(=N)CCC#N:

COC(=[NH2+])CCC#N: N; 921
C[OH+]C(=N)CCC#N: O; 777